Geometry, computed (isolated molecules, Å, at the energy minimum)

23
C11H8FNO2
H 1.3797 0.2635 -2.3345
F -2.9095 -3.3306 -0.8226
C 0.1192 -1.2883 -1.6596
C 1.6963 0.6477 0.3104
C -0.5614 1.4667 0.1282
N 0.8662 2.8236 4.5378
H 2.6993 1.0603 2.1651
C 0.7012 1.8471 2.1416
H -1.4779 1.5648 -0.4363
C 0.5241 0.7952 -0.4323
H -1.0136 -3.3599 -0.1401
C -1.3446 -1.6600 -1.3907
H 2.5371 0.1184 -0.1175
H -1.2264 -3.7465 -1.8502
H -0.3593 0.6612 -2.3823
C 0.4308 0.1802 -1.8097
C 1.7914 1.1709 1.5907
O -2.2208 -0.8373 -1.4724
H -1.3155 2.5183 1.8434
C -0.4764 1.9955 1.4084
C -1.5792 -3.1097 -1.0389
C 0.7922 2.3883 3.4671
O 0.9471 -2.1695 -1.7055

Structure: N#Cc1ccc(CC(=O)C(=O)CF)cc1

19
C5H12OSi
H -1.4668 -0.1601 -1.5248
C -1.1043 -0.3557 -0.5132
H -2.2024 2.1307 -0.0351
H 0.6510 -2.9078 0.4929
C -0.0647 -2.1052 0.6403
O -0.2201 -1.4511 -0.6052
H -0.8961 2.7780 0.9646
Si 2.1106 0.0196 -0.9302
H 1.6839 -0.3618 -2.2880
C -1.4061 1.8662 0.6643
H -1.8881 1.4279 1.5404
H 2.5076 -1.1772 -0.1623
H 0.3148 -1.4208 1.4030
H -1.0188 -2.5228 0.9723
H 1.2372 2.0254 0.3660
H 3.3270 0.8548 -1.0680
C 0.8649 1.0956 -0.0560
H -1.9741 -0.6246 0.0985
C -0.4556 0.8889 0.0405

Structure: COC/C(C)=C\[SiH3]

25
C8H16S
H 0.7712 0.8333 -2.1440
H -3.2111 -2.1871 1.4549
C 1.2213 -0.0686 -1.7178
H -0.4107 -1.3905 -2.2692
C 0.6667 -1.3052 -2.4104
H 1.6492 1.9940 -0.1403
C 0.9908 -0.0620 -0.2130
H 1.1184 -2.2101 -2.0033
H -0.8429 2.1388 0.5831
H 2.2955 0.0049 -1.9059
C -0.6053 1.2355 1.1509
S -1.0048 -1.5283 0.9328
C -2.7800 -1.2662 1.0695
H -3.2119 -1.0563 0.0922
H -3.0130 -0.4554 1.7563
H -1.3802 1.1044 1.9044
C 1.6722 1.1110 0.5054
H 2.7145 0.9004 0.7412
C -0.5081 0.0432 0.1836
H 1.3906 -0.9959 0.1968
H 0.9623 0.5717 2.4708
H -1.1350 0.1910 -0.6982
H 0.8657 -1.2788 -3.4809
C 0.8003 1.3581 1.7310
H 0.9842 2.3183 2.2101

Structure: CC[C@H]1CCC[C@@H]1SC

16
C4H9NOS
H -0.3704 -0.8214 0.3902
C -0.6216 0.1554 -0.0015
N 1.7498 -0.2797 2.1334
H -0.0215 2.1005 -0.5406
C 2.0991 -0.0805 0.7670
O 1.5895 1.1249 0.1690
H 1.7680 -0.9296 0.1704
H -2.2711 -1.6321 -1.5903
H -3.5472 -0.5325 -2.1364
H 3.1758 0.0211 0.6818
C -2.5035 -0.5986 -1.8367
C 0.2781 1.1404 -0.1431
H -1.8686 -0.2572 -2.6501
S -2.3052 0.4613 -0.3884
H 2.0976 0.4725 2.7098
H 0.7511 -0.3446 2.2656

Structure: CS/C=C/OCN

16
C4H9NOS
H -2.8176 -1.8326 -0.2887
N -1.1396 -2.5743 0.6526
S 0.0921 1.9225 0.5612
C 0.6384 0.7539 -0.6177
H 2.3877 2.0503 1.2968
C -1.7410 -1.8549 -0.4219
H 2.0550 3.1959 -0.0286
O -1.3627 -0.4754 -0.5209
H -1.4983 -2.3519 -1.3631
H 0.2399 -0.9896 -1.7512
H -0.1361 -2.6270 0.5467
C 1.6630 2.7451 0.8803
H 1.5971 0.9204 -1.0874
H 1.4643 3.5296 1.6059
H -1.3365 -2.1265 1.5366
C -0.1059 -0.2857 -1.0006

Structure: CS/C=C\OCN

34
C14H18N2
H 2.9597 -1.7631 0.1801
C -0.2993 0.6953 0.6812
H -0.0960 1.1908 1.6323
H -0.4174 3.3861 1.0427
H 1.6042 -4.4396 2.0999
C -0.5649 3.1095 0.0072
H 2.2152 -3.2130 -0.5227
C -0.9795 3.7489 -2.2740
C 2.5018 -2.7197 0.4203
C -1.5106 -0.2296 0.8864
H 0.4115 -4.3652 0.7880
C -0.5227 1.7635 -0.3529
N 1.3627 -2.5304 1.3039
C -0.7906 4.1010 -0.9387
H -0.8196 5.1416 -0.6502
H -1.0872 2.1372 -3.6894
C 0.3564 -1.6972 0.6617
H 0.0439 -2.1643 -0.2921
C -0.9409 2.4042 -2.6528
H 3.2461 -3.3392 0.9174
H -1.9548 -0.4758 -0.0812
N -1.3960 5.5820 -4.0588
C 0.8726 -0.2727 0.3744
C -0.8991 -1.4778 1.5065
C 0.8167 -3.8291 1.6616
H 1.2167 -0.1666 -0.6534
H -0.6839 0.3897 -2.0003
H -1.5774 -2.3291 1.4985
H 1.7183 -0.0593 1.0277
H 0.0239 -3.7185 2.3969
C -1.2103 4.7639 -3.2601
H -0.5997 -1.2836 2.5398
C -0.7142 1.4283 -1.6969
H -2.2856 0.2317 1.4968

Structure: CN(C)[C@H]1CC[C@H](c2ccc(C#N)cc2)C1